A distorted molecule: calculated positions (Å) and forces (eV/Å, ±0.009); atoms in the order of the SMILES, hydrogens last

**C[Si](C)(C)COC(=O)OCC1CCC1**

Energy above the relaxed shape: 0.443 eV

34
positions, forces
C -0.078 -1.288 4.805 -0.018 -0.001 -0.021
Si 0.162 -0.025 3.452 0.013 -0.016 0.040
C 1.973 0.248 3.107 0.001 0.007 -0.027
C -0.675 1.583 3.881 -0.016 0.014 -0.002
C -0.646 -0.729 1.898 0.014 -0.104 0.150
O -0.487 0.247 0.843 -0.390 -0.471 -0.620
C -0.981 -0.126 -0.337 -2.203 -4.337 -0.998
O -1.569 -1.283 -0.602 2.839 5.585 1.290
O -0.783 0.871 -1.198 -0.237 -0.728 0.305
C -1.228 0.601 -2.542 -0.020 -0.006 -0.184
C -0.208 -0.192 -3.311 0.028 -0.022 0.036
C -0.453 -0.370 -4.826 -0.016 0.019 -0.033
C 1.069 -0.212 -5.039 0.018 -0.010 0.002
C 1.146 0.468 -3.654 -0.008 -0.021 0.016
H -1.136 -1.469 4.997 0.003 0.000 -0.002
H 0.373 -0.946 5.737 0.009 0.005 0.009
H 0.383 -2.242 4.545 0.003 -0.002 0.002
H 2.480 0.673 3.974 0.002 0.006 0.006
H 2.472 -0.688 2.853 -0.004 0.004 0.002
H 2.103 0.936 2.270 0.004 -0.010 0.014
H -0.582 2.292 3.058 -0.002 0.005 0.002
H -1.738 1.436 4.079 0.015 -0.002 0.000
H -0.230 2.036 4.768 0.000 -0.004 -0.003
H -0.187 -1.670 1.585 -0.015 0.029 -0.019
H -1.709 -0.931 2.039 0.007 0.013 -0.029
H -2.185 0.084 -2.505 -0.009 -0.020 0.036
H -1.360 1.587 -2.985 0.015 0.012 0.018
H -0.058 -1.162 -2.835 -0.020 0.020 0.007
H -0.931 -1.288 -5.159 0.002 0.010 0.006
H -0.996 0.484 -5.235 0.006 -0.011 0.007
H 1.569 -1.180 -5.030 -0.010 0.013 -0.004
H 1.405 0.354 -5.904 -0.006 -0.008 0.007
H 1.036 1.549 -3.737 -0.001 0.027 -0.007
H 1.998 0.246 -3.017 -0.002 0.000 -0.005